**Reaction thermochemistry, calculated (gas phase, 298.15 K, machine-learned potential, ±3 kJ/mol)**

reaction	type	ΔH (kJ/mol)	Gibbs energy of reaction (kJ/mol)	log10 K
NC(C(=O)NCC=O)[N+](=O)[O-] + ClCl -> NC(Cl)(C(=O)NCC=O)[N+](=O)[O-] + Cl	chlorination of a saturated carbon	-112.1	-108.4	19.0
NC(C(=O)NCC=O)[N+](=O)[O-] + ClCl -> NC(C(=O)NC(Cl)C=O)[N+](=O)[O-] + Cl	chlorination of a saturated carbon	-114.6	-112.1	19.6
NC(C(=O)NCC=O)[N+](=O)[O-] + 3 [H][H] -> NC(N)C(=O)NCC=O + 2 O	reduction of the nitro group with hydrogen	-453.8	-440.0	77.1
NC(C(=O)NCC=O)[N+](=O)[O-] + C -> CC(=O)NCC=O + NC[N+](=O)[O-]	exchange of groups with methane	10.8	-4.2	0.7
NC(C(=O)NCC=O)[N+](=O)[O-] + C -> CC(N)[N+](=O)[O-] + O=CCNC=O	exchange of groups with methane	11.5	0.6	-0.1
NC(C(=O)NCC=O)[N+](=O)[O-] + CO -> COC(O)CNC(=O)C(N)[N+](=O)[O-]	addition of methanol to the carbonyl group	-54.6	-1.2	0.2
NC(C(=O)NCC=O)[N+](=O)[O-] + [H][H] -> NC(C(=O)NCCO)[N+](=O)[O-]	hydrogenation of the C=O bond	-84.7	-46.6	8.2
NC(C(=O)NCC=O)[N+](=O)[O-] + NO -> NC(C(=O)NCC=NO)[N+](=O)[O-] + O	oxime formation	-51.9	-45.8	8.0
NC(C(=O)NCCCO)c1ccc(Cl)cc1 + O[N+](=O)[O-] -> NC(C(=O)NCCCO)c1ccc(Cl)cc1[N+](=O)[O-] + O	nitration of the aromatic ring with nitric acid	-100.9	-95.7	16.8
NC(C(=O)NCCCO)c1ccc(Cl)cc1 + O[N+](=O)[O-] -> NC(C(=O)NCCCO)c1ccc(Cl)c([N+](=O)[O-])c1 + O	nitration of the aromatic ring with nitric acid	-88.8	-85.0	14.9
NC(C(=O)NCCCO)c1ccc(Cl)cc1 + C -> CC(=O)NCCCO + NCc1ccc(Cl)cc1	exchange of groups with methane	41.3	18.4	-3.2
NC(C(=O)NCCCO)c1ccc(Cl)cc1 + O -> NC(C(=O)O)c1ccc(Cl)cc1 + NCCCO	hydrolysis of the C(=O)-N bond	48.3	35.4	-6.2
NC(C(=O)NCCCO)c1ccc(Cl)cc1 + ClCl -> NC(C(=O)NCC(Cl)CO)c1ccc(Cl)cc1 + Cl	chlorination of a saturated carbon	-127.9	-123.5	21.6
NC(C(=O)NCCCO)c1ccc(Cl)cc1 + C -> CCNC(=O)C(N)c1ccc(Cl)cc1 + CCO	exchange of groups with methane	29.6	13.1	-2.3
NC(C(=O)NCCCO)c1ccc(Cl)cc1 + ClCl -> NC(C(=O)NCCCO)c1ccc(Cl)c(Cl)c1 + Cl	chlorination of the aromatic ring	-114.3	-110.7	19.4
NC(C(=O)NCCCO)c1ccc(Cl)cc1 -> NC(C(=O)NCCC=O)c1ccc(Cl)cc1 + [H][H]	loss of hydrogen from the alcohol	82.2	41.5	-7.3
NC(C(=O)NCCO)C1CC1 + C -> CC(=O)NCCO + NCC1CC1	exchange of groups with methane	32.2	17.8	-3.1
NC(C(=O)NCCO)C1CC1 -> C=CNC(=O)C(N)C1CC1 + O	loss of water	35.7	-13.1	2.3
NC(C(=O)NCCO)C1CC1 + O -> NC(C(=O)O)C1CC1 + NCCO	hydrolysis of the C(=O)-N bond	37.9	30.7	-5.4
NC(C(=O)NCCO)C1CC1 + ClCl -> NC(C(=O)NCC(O)Cl)C1CC1 + Cl	chlorination of a saturated carbon	-138.2	-132.6	23.2
NC(C(=O)NCCO)C1CC1 -> NC(C(=O)NCC=O)C1CC1 + [H][H]	loss of hydrogen from the alcohol	80.8	41.3	-7.2
NC(C(=O)NCCO)C1CC1 + [H][H] -> CC(C)C(N)C(=O)NCCO	opening of the three-membered ring with hydrogen	-157.2	-122.9	21.5
NC(C(=O)NCCO)C1CC1 + ClCl -> NC(C(=O)NCCO)C1CC1Cl + Cl	chlorination of a saturated carbon	-108.9	-109.9	19.2
NC(C(=O)NCCO)C1CC1 + [H][H] -> CCCC(N)C(=O)NCCO	opening of the three-membered ring with hydrogen	-143.2	-113.8	19.9
NC(C(=O)NCCO)[N+](=O)[O-] + O -> NC(C(=O)O)[N+](=O)[O-] + NCCO	hydrolysis of the C(=O)-N bond	44.4	36.3	-6.4
NC(C(=O)NCCO)[N+](=O)[O-] + ClCl -> NC(Cl)(C(=O)NCCO)[N+](=O)[O-] + Cl	chlorination of a saturated carbon	-98.5	-97.2	17.0
NC(C(=O)NCCO)[N+](=O)[O-] + C -> CCO + CNC(=O)C(N)[N+](=O)[O-]	exchange of groups with methane	31.8	17.8	-3.1
NC(C(=O)NCCO)[N+](=O)[O-] + 3 [H][H] -> NC(N)C(=O)NCCO + 2 O	reduction of the nitro group with hydrogen	-443.2	-428.7	75.1
NC(C(=O)NCCO)[N+](=O)[O-] -> NC(C(=O)NCC=O)[N+](=O)[O-] + [H][H]	loss of hydrogen from the alcohol	84.7	46.6	-8.2
NC(C(=O)NCCO)[N+](=O)[O-] -> C=CNC(=O)C(N)[N+](=O)[O-] + O	loss of water	37.7	-10.0	1.7
NC(C(=O)NCCO)[N+](=O)[O-] + C -> CC(=O)NCCO + NC[N+](=O)[O-]	exchange of groups with methane	19.5	5.1	-0.9
NC(C(=O)NCCO)[N+](=O)[O-] + ClCl -> NC(C(=O)NCC(O)Cl)[N+](=O)[O-] + Cl	chlorination of a saturated carbon	-138.6	-133.1	23.3
NC(C(=O)NCCO)c1ccccc1 + O -> NC(C(=O)O)c1ccccc1 + NCCO	hydrolysis of the C(=O)-N bond	36.5	27.5	-4.8
NC(C(=O)NCCO)c1ccccc1 + C -> Cc1ccccc1 + NCC(=O)NCCO	exchange of groups with methane	15.7	1.4	-0.2
NC(C(=O)NCCO)c1ccccc1 + O[N+](=O)[O-] -> NC(C(=O)NCCO)c1cccc([N+](=O)[O-])c1 + O	nitration of the aromatic ring with nitric acid	-133.7	-125.2	21.9
NC(C(=O)NCCO)c1ccccc1 + ClCl -> NC(C(=O)NCCO)c1ccc(Cl)cc1 + Cl	chlorination of the aromatic ring	-125.1	-121.3	21.3
NC(C(=O)NCCO)c1ccccc1 + ClCl -> NC(C(=O)NC(Cl)CO)c1ccccc1 + Cl	chlorination of a saturated carbon	-121.8	-115.7	20.3
NC(C(=O)NCCO)c1ccccc1 + O[N+](=O)[O-] -> NC(C(=O)NCCO)c1ccc([N+](=O)[O-])cc1 + O	nitration of the aromatic ring with nitric acid	-123.3	-117.0	20.5
NC(C(=O)NCCO)c1ccccc1 -> NC(C(=O)NCC=O)c1ccccc1 + [H][H]	loss of hydrogen from the alcohol	77.2	39.1	-6.8
NC(C(=O)NCCO)c1ccccc1 + C -> CC(=O)NCCO + NCc1ccccc1	exchange of groups with methane	26.9	10.7	-1.9
NC(C(=O)NCCO)c1ccco1 + O -> NC(C(=O)O)c1ccco1 + NCCO	hydrolysis of the C(=O)-N bond	37.3	29.3	-5.1
NC(C(=O)NCCO)c1ccco1 + ClCl -> NC(C(=O)NCCO)c1ccc(Cl)o1 + Cl	chlorination of the aromatic ring	-105.8	-106.1	18.6
NC(C(=O)NCCO)c1ccco1 + C -> Cc1ccco1 + NCC(=O)NCCO	exchange of groups with methane	10.7	-1.9	0.3
NC(C(=O)NCCO)c1ccco1 -> C=CNC(=O)C(N)c1ccco1 + O	loss of water	30.3	-18.3	3.2
NC(C(=O)NCCO)c1ccco1 + O[N+](=O)[O-] -> NC(C(=O)NCCO)c1cc([N+](=O)[O-])co1 + O	nitration of the aromatic ring with nitric acid	-108.5	-105.5	18.5
NC(C(=O)NCCO)c1ccco1 + ClCl -> NC(C(=O)NCC(O)Cl)c1ccco1 + Cl	chlorination of a saturated carbon	-149.0	-144.3	25.3
NC(C(=O)NCCO)c1ccco1 + ClCl -> NC(C(=O)NC(Cl)CO)c1ccco1 + Cl	chlorination of a saturated carbon	-119.4	-115.2	20.2
NC(C(=O)NCCO)c1ccco1 + O[N+](=O)[O-] -> NC(C(=O)NCCO)c1occc1[N+](=O)[O-] + O	nitration of the aromatic ring with nitric acid	-115.7	-107.6	18.8